A distorted molecule, calculated positions (pm) and forces (nN, ±0.014). Atoms in the order of the SMILES, hydrogens last

## C#C/C(CC(=O)O)=N/C

Energy above the relaxed shape: 458 zJ

C1: at (-155.3, -207.5, 199.5); force (-0.189, -0.434, 0.336)
C2: at (-117.9, -111.3, 137.0); force (0.741, 2.411, -1.052)
C3: at (-70.7, -2.6, 55.5); force (-1.817, 5.727, 5.062)
C4: at (-14.1, -42.9, -78.9); force (-0.221, 1.018, 0.690)
C5: at (135.6, -61.1, -74.5); force (0.278, 0.115, 0.061)
O6: at (209.5, -16.3, 8.8); force (-0.044, -0.024, -0.022)
O7: at (178.6, -132.9, -180.1); force (-0.070, -0.017, -0.030)
N8: at (-82.1, 151.7, 114.9); force (-2.231, -18.563, 0.252)
C9: at (-28.9, 225.0, 19.0); force (2.618, 7.925, -3.486)
H10: at (-188.7, -290.2, 257.1); force (-0.009, -0.029, 0.008)
H11: at (-34.5, 33.8, -153.8); force (0.012, 0.094, -0.128)
H12: at (-59.7, -135.3, -113.7); force (-0.102, 0.027, 0.149)
H13: at (274.7, -137.8, -172.3); force (-0.018, 0.006, 0.005)
H14: at (76.0, 210.2, -6.6); force (0.159, -0.389, 0.090)
H15: at (-86.9, 235.0, -73.1); force (-0.183, -0.149, -0.187)
H16: at (-38.4, 317.6, 74.9); force (1.072, 2.283, -1.749)